# Geometry and vibrations, calculated (isolated molecules, Å, at the energy minimum)

## O=[N+]([O-])CSSCc1ccccc1, C8H9NO2S2

22
O=[N+]([O-])CSSCc1ccccc1
O -2.320 2.343 0.173
N -2.014 1.774 1.206
O -2.505 0.731 1.615
C -0.908 2.372 2.017
S 0.693 1.801 1.422
S 0.978 0.051 2.400
C 0.133 -1.206 1.363
C 0.434 -1.082 -0.095
C -0.539 -0.606 -0.970
C -0.260 -0.468 -2.327
C 0.996 -0.804 -2.816
C 1.974 -1.278 -1.946
C 1.695 -1.413 -0.593
H -0.958 3.446 1.864
H -1.064 2.078 3.048
H 0.515 -2.142 1.775
H -0.934 -1.145 1.557
H -1.520 -0.346 -0.591
H -1.023 -0.096 -2.996
H 1.214 -0.698 -3.870
H 2.953 -1.542 -2.322
H 2.459 -1.770 0.086

Vibrational wavenumbers, cm⁻¹: 23, 41, 57, 62, 90, 124, 176, 208, 265, 312, 343, 411, 466, 476, 524, 577, 603, 627, 677, 710, 712, 776, 798, 826, 862, 897, 923, 929, 939, 991, 1008, 1018, 1049, 1097, 1158, 1175, 1199, 1202, 1231, 1270, 1281, 1335, 1363, 1398, 1434, 1474, 1492, 1533, 1610, 1634, 1653, 3058, 3104, 3140, 3172, 3176, 3188, 3193, 3198, 3209
Zero-point energy: 427.5 kJ/mol
Entropy at 298.15 K (vibrations below 60 cm^-1 counted as 60): 478.3 J/(mol K)
Rotational constants (GHz): 0.920, 0.493, 0.395

## C=C(C)/C=C/[N+](=O)[O-], C5H7NO2

15
C=C(C)/C=C/[N+](=O)[O-]
C 2.087 0.009 -0.877
C 0.798 -0.234 -0.598
C -0.012 -1.243 -1.355
C 0.167 0.509 0.484
C -1.105 0.349 0.852
N -1.658 1.131 1.943
O -0.947 1.942 2.518
O -2.834 0.911 2.213
H 2.599 -0.517 -1.671
H 2.650 0.742 -0.316
H -0.874 -0.773 -1.831
H -0.390 -2.018 -0.687
H 0.589 -1.718 -2.125
H 0.761 1.235 1.023
H -1.830 -0.324 0.427

Vibrational wavenumbers, cm⁻¹: 57, 141, 146, 188, 211, 280, 386, 483, 486, 562, 682, 753, 757, 863, 869, 937, 987, 998, 1008, 1053, 1071, 1251, 1302, 1358, 1387, 1420, 1452, 1493, 1506, 1582, 1659, 1693, 3039, 3102, 3140, 3152, 3193, 3246, 3261
Zero-point energy: 306.0 kJ/mol
Entropy at 298.15 K (vibrations below 60 cm^-1 counted as 60): 373.8 J/(mol K)
Rotational constants (GHz): 5.207, 1.032, 0.866

## O=S(=O)(Nc1nc2ncccc2cc1O)[C@H]1CCCCSC1, C14H17N3O3S2

39
O=S(=O)(Nc1nc2ncccc2cc1O)[C@H]1CCCCSC1
O 2.315 1.815 -2.050
S 2.298 1.970 -0.622
O 3.217 2.843 0.026
N 2.605 0.470 0.007
C 1.796 -0.662 -0.289
N 1.078 -1.112 0.707
C 0.347 -2.241 0.532
N -0.390 -2.639 1.599
C -1.114 -3.726 1.457
C -1.169 -4.499 0.275
C -0.434 -4.101 -0.808
C 0.354 -2.934 -0.701
C 1.135 -2.422 -1.758
C 1.865 -1.276 -1.577
O 2.643 -0.822 -2.574
C 0.636 2.434 -0.120
C -0.409 1.725 -0.982
C -1.863 1.988 -0.585
C -2.272 1.299 0.720
C -2.241 2.186 1.959
S -0.795 3.270 2.108
C 0.522 2.261 1.398
H 2.760 0.541 1.006
H -1.697 -4.027 2.318
H -1.787 -5.385 0.242
H -0.446 -4.657 -1.736
H 1.173 -2.925 -2.715
H 2.774 0.137 -2.483
H 0.629 3.506 -0.340
H -0.248 0.646 -0.948
H -0.247 2.033 -2.014
H -2.482 1.604 -1.397
H -2.054 3.061 -0.524
H -3.290 0.913 0.633
H -1.636 0.426 0.885
H -3.082 2.879 1.949
H -2.323 1.575 2.857
H 0.397 1.214 1.676
H 1.433 2.632 1.869

Vibrational wavenumbers, cm⁻¹: 24, 28, 52, 63, 92, 128, 142, 154, 169, 197, 223, 237, 257, 270, 275, 307, 320, 342, 350, 385, 404, 448, 458, 462, 467, 493, 508, 524, 561, 576, 591, 606, 615, 653, 679, 733, 737, 762, 774, 791, 800, 804, 812, 819, 843, 861, 898, 909, 922, 968, 971, 986, 996, 999, 1021, 1053, 1054, 1113, 1130, 1139, 1161, 1165, 1181, 1204, 1218, 1228, 1247, 1253, 1278, 1281, 1305, 1320, 1324, 1337, 1341, 1356, 1372, 1380, 1384, 1402, 1404, 1423, 1440, 1474, 1477, 1484, 1491, 1494, 1505, 1512, 1536, 1601, 1650, 1671, 3033, 3040, 3045, 3052, 3055, 3058, 3074, 3088, 3106, 3109, 3116, 3168, 3184, 3196, 3212, 3537, 3607
Zero-point energy: 810.7 kJ/mol
Entropy at 298.15 K (vibrations below 60 cm^-1 counted as 60): 587.8 J/(mol K)
Rotational constants (GHz): 0.331, 0.213, 0.152

## CC(C)c1cccnc1C(F)(F)F, C9H10F3N

23
CC(C)c1cccnc1C(F)(F)F
C 0.504 1.883 1.268
C 0.187 0.390 1.195
C -0.988 0.033 2.106
C -0.100 -0.025 -0.232
C -1.183 0.537 -0.910
C -1.459 0.169 -2.216
C -0.636 -0.766 -2.828
N 0.404 -1.323 -2.213
C 0.652 -0.956 -0.957
C 1.853 -1.638 -0.329
F 2.447 -2.486 -1.150
F 2.776 -0.738 0.054
F 1.501 -2.324 0.772
H 1.350 2.135 0.631
H 0.749 2.164 2.292
H -0.350 2.483 0.953
H 1.058 -0.149 1.555
H -1.889 0.574 1.816
H -1.204 -1.034 2.066
H -0.757 0.298 3.137
H -1.809 1.263 -0.410
H -2.296 0.594 -2.751
H -0.813 -1.084 -3.847

Vibrational wavenumbers, cm⁻¹: 16, 78, 92, 152, 153, 236, 238, 262, 280, 284, 347, 370, 399, 481, 493, 566, 582, 600, 609, 660, 750, 805, 818, 826, 915, 936, 968, 977, 1007, 1066, 1082, 1098, 1139, 1142, 1162, 1180, 1221, 1231, 1276, 1318, 1352, 1353, 1398, 1404, 1424, 1487, 1492, 1493, 1499, 1511, 1518, 1620, 1640, 3035, 3036, 3104, 3108, 3121, 3122, 3136, 3182, 3189, 3210
Zero-point energy: 468.0 kJ/mol
Entropy at 298.15 K (vibrations below 60 cm^-1 counted as 60): 448.9 J/(mol K)
Rotational constants (GHz): 0.957, 0.803, 0.526

## O=C(Nc1ccnnn1)c1ccc2nn[nH]c2c1, C10H7N7O

25
O=C(Nc1ccnnn1)c1ccc2nn[nH]c2c1
O 0.149 -0.797 -1.724
C -0.075 -0.121 -0.739
N -0.571 1.159 -0.811
C -0.902 1.865 -1.954
C -0.887 1.372 -3.251
C -1.269 2.293 -4.203
N -1.624 3.550 -3.916
N -1.616 3.942 -2.656
N -1.264 3.127 -1.684
C 0.192 -0.621 0.644
C -0.447 -0.079 1.788
C -0.189 -0.560 3.053
C 0.736 -1.604 3.165
N 1.191 -2.278 4.275
N 2.035 -3.172 3.884
N 2.154 -3.109 2.539
C 1.354 -2.137 2.030
C 1.094 -1.666 0.744
H -0.624 1.715 0.028
H -0.597 0.362 -3.482
H -1.298 2.037 -5.253
H -1.185 0.702 1.674
H -0.684 -0.162 3.926
H 2.775 -3.747 2.075
H 1.550 -2.071 -0.148

Vibrational wavenumbers, cm⁻¹: 26, 40, 64, 87, 122, 197, 210, 237, 248, 309, 354, 358, 389, 431, 484, 495, 546, 573, 606, 612, 647, 684, 696, 710, 750, 785, 802, 806, 838, 872, 880, 901, 908, 966, 974, 995, 1007, 1015, 1039, 1048, 1086, 1111, 1155, 1165, 1228, 1242, 1282, 1293, 1308, 1325, 1355, 1395, 1414, 1423, 1480, 1531, 1556, 1595, 1617, 1630, 1674, 1748, 3190, 3203, 3216, 3221, 3264, 3611, 3676
Zero-point energy: 464.8 kJ/mol
Entropy at 298.15 K (vibrations below 60 cm^-1 counted as 60): 486.6 J/(mol K)
Rotational constants (GHz): 1.792, 0.167, 0.155

## NCc1ccc2c(Cl)c[nH]c2c1, C9H9ClN2

21
NCc1ccc2c(Cl)c[nH]c2c1
N 0.590 2.723 -1.844
C -0.011 1.456 -2.253
C -0.162 0.507 -1.090
C -1.175 -0.474 -1.132
C -1.338 -1.400 -0.121
C -0.470 -1.347 0.975
C -0.330 -2.102 2.179
Cl -1.304 -3.433 2.643
C 0.711 -1.581 2.891
N 1.234 -0.520 2.186
C 0.534 -0.359 1.014
C 0.702 0.574 -0.010
H -0.050 3.231 -1.247
H 0.762 3.304 -2.653
H 0.652 1.006 -2.995
H -0.989 1.570 -2.734
H -1.843 -0.493 -1.984
H -2.121 -2.144 -0.165
H 1.115 -1.884 3.840
H 2.016 0.034 2.476
H 1.474 1.330 0.021

Vibrational wavenumbers, cm⁻¹: 44, 95, 146, 176, 209, 243, 267, 310, 400, 408, 429, 451, 480, 559, 602, 611, 630, 760, 768, 791, 808, 817, 861, 893, 950, 965, 1015, 1022, 1068, 1104, 1154, 1167, 1183, 1234, 1256, 1299, 1328, 1355, 1378, 1417, 1438, 1486, 1511, 1546, 1570, 1620, 1656, 1676, 2994, 3050, 3173, 3199, 3200, 3275, 3500, 3590, 3695
Zero-point energy: 435.6 kJ/mol
Entropy at 298.15 K (vibrations below 60 cm^-1 counted as 60): 422.5 J/(mol K)
Rotational constants (GHz): 2.164, 0.445, 0.372